Proton affinities, calculated (gas phase, 298.15 K, machine-learned potential, ±2 kJ/mol)

O=CC=CC(O)c1ccc([N+](=O)[O-])cc1:

ion formed: atom, proton affinity (kJ/mol)
O=[N+]([O-])c1ccc(C(O)C=CC=[OH+])cc1: O, 842

O=CC=CC(O)c1ccncc1:

O=CC=CC(O)c1cc[nH+]cc1: N, 952
OC(C=CC=[OH+])c1ccncc1: O, 832

C#CC(O)CC(=O)CBr:

C#CC(O)CC(=[OH+])CBr: O, 846

C#CC(O)CC(=O)CC#N:

C#CC(O)CC(=[OH+])CC#N: O, 817
C#CC(O)CC(=O)CC#[NH+]: N, 803

C#CCC(=O)CC(O)CC#C:

C#CCC(=[OH+])CC(O)CC#C: O, 860

C#CCC(O)CC(=O)CC1CO1:

C#CCC(O)CC(=[OH+])CC1CO1: O, 881
C#CCC(O)CC(=O)CC1C[OH+]1: O, 876